Computed electron affinities of radicals (gas phase, 298.15 K, from a machine-learned potential, ±0.02 eV)

| radical | anion | electron affinity (eV) |
| --- | --- | --- |
| [C]#CC1(F)CCC(Br)S1 | [C-]#CC1(F)CCC(Br)S1 | 3.678 |